**Computed vibrations (isolated molecules, harmonic)**

Cc1cnc2c([Si](C)(C)CCO)snc2c1, C11H16N2OSSi

Frequencies (harmonic, cm-1): 36, 58, 77, 93, 101, 130, 140, 148, 163, 166, 171, 181, 208, 219, 253, 286, 295, 334, 351, 438, 446, 467, 477, 555, 578, 602, 626, 672, 682, 700, 703, 714, 762, 766, 796, 826, 834, 861, 868, 895, 936, 952, 957, 976, 983, 1024, 1039, 1070, 1096, 1184, 1192, 1213, 1246, 1291, 1294, 1296, 1323, 1383, 1405, 1407, 1417, 1429, 1433, 1457, 1460, 1468, 1471, 1480, 1492, 1492, 1518, 1528, 1550, 1658, 3008, 3009, 3026, 3033, 3041, 3059, 3076, 3106, 3108, 3112, 3113, 3135, 3136, 3149, 3194, 3605
Zero-point energy: 668.2 kJ/mol
Entropy at 298.15 K (vibrations below 60 cm^-1 counted as 60): 561.1 J/(mol K)
Rotational constants (GHz): 0.641, 0.343, 0.253

O=C1[C@H](Cl)CC[C@@H]1c1ccc(F)cc1, C11H10ClFO

Frequencies (harmonic, cm-1): 24, 43, 70, 121, 174, 185, 224, 281, 336, 376, 406, 422, 467, 507, 541, 569, 603, 642, 647, 714, 732, 806, 829, 836, 850, 876, 899, 938, 956, 976, 981, 1035, 1042, 1071, 1112, 1147, 1167, 1180, 1194, 1210, 1252, 1268, 1275, 1293, 1307, 1325, 1338, 1345, 1367, 1451, 1485, 1505, 1555, 1644, 1661, 1810, 3023, 3040, 3069, 3125, 3130, 3148, 3174, 3182, 3216, 3216
Zero-point energy: 486.8 kJ/mol
Entropy at 298.15 K (vibrations below 60 cm^-1 counted as 60): 456.2 J/(mol K)
Rotational constants (GHz): 1.336, 0.327, 0.305

C=C[C@@H](O/C=C\N)C(C)=O, C7H11NO2

Frequencies (harmonic, cm-1): 52, 56, 92, 102, 142, 166, 215, 241, 285, 320, 345, 450, 503, 532, 575, 580, 651, 698, 721, 744, 822, 892, 949, 958, 998, 1016, 1024, 1052, 1070, 1114, 1180, 1217, 1256, 1274, 1313, 1318, 1358, 1395, 1427, 1446, 1470, 1482, 1650, 1690, 1743, 1776, 3022, 3047, 3119, 3161, 3166, 3180, 3194, 3227, 3257, 3561, 3668
Zero-point energy: 454.3 kJ/mol
Entropy at 298.15 K (vibrations below 60 cm^-1 counted as 60): 440.3 J/(mol K)
Rotational constants (GHz): 1.713, 0.986, 0.783